# Conformers, computed (gas phase, atoms numbered as in the SMILES, hydrogens last, machine-learned potential, ±0.004 eV)

## CC(=O)/C=C/C=C/C=C\c1cccs1

| conformer | shape | energy above the lowest (eV) |
| --- | --- | --- |
| 1 | C1-C2-C4-C5 -1°; C4-C5-C6-C7 179°; C6-C7-C8-C9 -175°; C8-C9-C10-C11 33° | 0.000 |
| 2 | C1-C2-C4-C5 -1°; C4-C5-C6-C7 180°; C6-C7-C8-C9 -175°; C8-C9-C10-C11 35° | 0.001 |
| 3 | C1-C2-C4-C5 -179°; C4-C5-C6-C7 -178°; C6-C7-C8-C9 -174°; C8-C9-C10-C11 33° | 0.012 |
| 4 | C1-C2-C4-C5 0°; C4-C5-C6-C7 -17°; C6-C7-C8-C9 -174°; C8-C9-C10-C11 33° | 0.132 |

## CC(=O)/C=C/C=C\C=C/c1cccs1

| conformer | shape | energy above the lowest (eV) |
| --- | --- | --- |
| 1 | C1-C2-C4-C5 -178°; C4-C5-C6-C7 -179°; C6-C7-C8-C9 -173°; C8-C9-C10-C11 -172° | 0.000 |
| 2 | C1-C2-C4-C5 0°; C4-C5-C6-C7 179°; C6-C7-C8-C9 170°; C8-C9-C10-C11 -32° | 0.012 |
| 3 | C1-C2-C4-C5 179°; C4-C5-C6-C7 180°; C6-C7-C8-C9 171°; C8-C9-C10-C11 -33° | 0.019 |

## CN(C)c1cccc([Si](C)(C)CC(=O)O[C@H]2COCCCN2)c1

| conformer | shape | energy above the lowest (eV) |
| --- | --- | --- |
| 1 | C1-N2-C4-C5 -155°; C7-C8-Si9-C10 -10°; C8-Si9-C12-C13 60°; Si9-C12-C13-O14 -94°; C12-C13-O15-C16 178° | 0.000 |
| 2 | C1-N2-C4-C5 165°; C7-C8-Si9-C10 -17°; C8-Si9-C12-C13 36°; Si9-C12-C13-O14 75°; C12-C13-O15-C16 168° | 0.029 |
| 3 | C1-N2-C4-C5 -163°; C7-C8-Si9-C10 -131°; C8-Si9-C12-C13 -175°; Si9-C12-C13-O14 -82°; C12-C13-O15-C16 179° | 0.084 |
| 4 | C1-N2-C4-C5 164°; C7-C8-Si9-C10 9°; C8-Si9-C12-C13 -175°; Si9-C12-C13-O14 -84°; C12-C13-O15-C16 -170°; hydrogen bond N22-H···O14 2.21 Å | 0.149 |
| 5 | C1-N2-C4-C5 -164°; C7-C8-Si9-C10 51°; C8-Si9-C12-C13 164°; Si9-C12-C13-O14 -97°; C12-C13-O15-C16 -179° | 0.209 |

## CS/C=C/[C@H](C=O)[N+](=O)[O-]

| conformer | shape | energy above the lowest (eV) |
| --- | --- | --- |
| 1 | C1-S2-C3-C4 169°; C3-C4-C5-C6 -115°; C4-C5-C6-O7 104°; C4-C5-N8-O9 63° | 0.000 |
| 2 | C1-S2-C3-C4 -163°; C3-C4-C5-C6 -138°; C4-C5-C6-O7 28°; C4-C5-N8-O9 -104° | 0.028 |
| 3 | C1-S2-C3-C4 158°; C3-C4-C5-C6 -132°; C4-C5-C6-O7 31°; C4-C5-N8-O9 -106° | 0.032 |
| 4 | C1-S2-C3-C4 -165°; C3-C4-C5-C6 97°; C4-C5-C6-O7 99°; C4-C5-N8-O9 -102° | 0.034 |
| 5 | C1-S2-C3-C4 176°; C3-C4-C5-C6 88°; C4-C5-C6-O7 102°; C4-C5-N8-O9 74° | 0.038 |

17
CS/C=C/[C@H](C=O)[N+](=O)[O-] conformer 1, 0.000 eV
C -1.1899 -3.0384 1.4553
S 0.2263 -2.5153 0.4713
C -0.1813 -0.8400 0.2420
C 0.6636 0.0682 -0.2573
C 0.2188 1.4683 -0.5264
C 0.2682 1.7568 -2.0242
O -0.7324 1.7940 -2.6881
N 1.1472 2.4277 0.1674
O 2.3135 2.4141 -0.1993
O 0.6770 3.1475 1.0293
H -1.2080 -2.5267 2.4132
H -1.0708 -4.1054 1.6223
H -2.1153 -2.8665 0.9119
H -1.1970 -0.5608 0.5000
H 1.6844 -0.1813 -0.5180
H -0.7790 1.6682 -0.1497
H 1.2746 1.8896 -2.4496

17
CS/C=C/[C@H](C=O)[N+](=O)[O-] conformer 2, 0.028 eV
C -1.5468 -2.4828 -2.0585
S -0.0153 -1.5335 -2.0747
C -0.1939 -0.6636 -0.5792
C 0.5123 0.4276 -0.2681
C 0.3880 1.0697 1.0694
C 0.3385 2.5938 1.0097
O -0.0883 3.1799 0.0531
N 1.5755 0.7055 1.9249
O 1.4222 -0.1319 2.7958
O 2.6192 1.2850 1.6608
H -1.6107 -3.0870 -1.1570
H -1.5110 -3.1408 -2.9226
H -2.4108 -1.8297 -2.1422
H -0.8989 -1.0831 0.1309
H 1.2089 0.8731 -0.9654
H -0.4804 0.6983 1.6123
H 0.6914 3.1194 1.9109

17
CS/C=C/[C@H](C=O)[N+](=O)[O-] conformer 3, 0.032 eV
C 2.4166 -0.3874 2.5815
S 2.0780 0.8450 1.3107
C 0.8351 0.0103 0.4226
C -0.0532 0.6286 -0.3604
C -1.0399 -0.1403 -1.1689
C -1.1290 0.3204 -2.6222
O -0.1845 0.7818 -3.2012
N -2.4150 0.0205 -0.5742
O -2.8925 -0.9208 0.0339
O -2.9466 1.1078 -0.7478
H 2.6812 -1.3398 2.1288
H 3.2668 -0.0195 3.1495
H 1.5654 -0.5060 3.2457
H 0.8462 -1.0724 0.4951
H -0.0881 1.7070 -0.4391
H -0.8358 -1.2097 -1.1417
H -2.1047 0.1744 -3.1123

17
CS/C=C/[C@H](C=O)[N+](=O)[O-] conformer 4, 0.034 eV
C 1.4939 -1.7298 -2.4772
S 2.0143 -1.2789 -0.8119
C 0.6219 -0.3601 -0.3119
C 0.6280 0.4488 0.7519
C -0.5662 1.1953 1.2807
C -1.1722 0.3915 2.4270
O -0.9350 0.6652 3.5734
N -1.5811 1.4104 0.2050
O -1.6340 2.5159 -0.3007
O -2.2806 0.4529 -0.1039
H 1.3691 -0.8463 -3.0966
H 0.5737 -2.3076 -2.4471
H 2.2871 -2.3471 -2.8903
H -0.2738 -0.5008 -0.9051
H 1.5240 0.5799 1.3449
H -0.2870 2.1827 1.6352
H -1.7823 -0.4719 2.1265

## N#CCC(=O)C[N+](=O)[O-]

| conformer | shape | energy above the lowest (eV) |
| --- | --- | --- |
| 1 | C2-C3-C4-O5 153°; C3-C4-C6-N7 -56°; C4-C6-N7-O8 168° | 0.000 |
| 2 | C2-C3-C4-O5 0°; C3-C4-C6-N7 1°; C4-C6-N7-O8 -87° | 0.034 |

13
N#CCC(=O)C[N+](=O)[O-] conformer 1, 0.000 eV
N 2.1197 1.6469 0.1502
C 1.7763 0.5483 0.0464
C 1.2670 -0.8086 -0.1221
C -0.1546 -0.8452 -0.6762
O -0.5337 -1.7916 -1.3147
C -1.0714 0.3451 -0.4510
N -1.2212 0.6714 0.9996
O -1.7420 1.7333 1.2710
O -0.8403 -0.1699 1.8027
H 1.2567 -1.3096 0.8453
H 1.9029 -1.3740 -0.7993
H -2.0645 0.1087 -0.8204
H -0.6950 1.2451 -0.9316

13
N#CCC(=O)C[N+](=O)[O-] conformer 2, 0.034 eV
N -0.6491 -2.7591 2.3142
C -0.4117 -2.0210 1.4585
C -0.1085 -1.1097 0.3634
C -0.1947 0.3457 0.7884
O -0.4754 0.7034 1.8982
C 0.0969 1.4142 -0.2644
N 0.4132 0.8249 -1.5906
O 1.5794 0.5286 -1.8032
O -0.5223 0.6292 -2.3511
H -0.7987 -1.2814 -0.4654
H 0.8945 -1.3079 -0.0198
H 0.9581 1.9930 0.0533
H -0.7816 2.0402 -0.3815

## C=C[C@H](N/C=C/Oc1ccccc1)N(C)C

| conformer | shape | energy above the lowest (eV) |
| --- | --- | --- |
| 1 | C1-C2-C3-N4 -130°; C2-C3-N4-C5 159°; C3-N4-C5-C6 24°; C5-C6-O7-C8 136°; C6-O7-C8-C9 -16° | 0.000 |
| 2 | C1-C2-C3-N4 -132°; C2-C3-N4-C5 177°; C3-N4-C5-C6 -9°; C5-C6-O7-C8 -132°; C6-O7-C8-C9 -166° | 0.026 |
| 3 | C1-C2-C3-N4 26°; C2-C3-N4-C5 163°; C3-N4-C5-C6 16°; C5-C6-O7-C8 -132°; C6-O7-C8-C9 15° | 0.027 |
| 4 | C1-C2-C3-N4 -112°; C2-C3-N4-C5 -60°; C3-N4-C5-C6 -31°; C5-C6-O7-C8 -136°; C6-O7-C8-C9 -167° | 0.052 |
| 5 | C1-C2-C3-N4 -114°; C2-C3-N4-C5 144°; C3-N4-C5-C6 152°; C5-C6-O7-C8 129°; C6-O7-C8-C9 167° | 0.089 |